Conformers, calculated (gas phase, atoms numbered as in the SMILES, hydrogens last, ±0.4 kJ/mol):

O=[N+]([O-])[C@H]1CN(F)CCO1:

conformer	shape	energy above the lowest (kJ/mol)
1	O1-N2-C4-C5 58°; N2 on C4 axial; F7 on N6 equatorial	0.0
2	O1-N2-C4-C5 -103°; N2 on C4 equatorial; F7 on N6 axial	12.5
3	O1-N2-C4-C5 76°	19.8
4	O1-N2-C4-C5 -111°	26.1
5	O1-N2-C4-C5 -105°	26.9

C#CCC[C@H](C#N)CC:

conformer	shape	energy above the lowest (kJ/mol)
1	C2-C3-C4-C5 -62°; C3-C4-C5-C6 -62°; C4-C5-C8-C9 -178°	0.0
2	C2-C3-C4-C5 -62°; C3-C4-C5-C6 -64°; C4-C5-C8-C9 61°	2.4
3	C2-C3-C4-C5 -177°; C3-C4-C5-C6 -59°; C4-C5-C8-C9 -176°	3.4
4	C2-C3-C4-C5 -64°; C3-C4-C5-C6 -61°; C4-C5-C8-C9 -67°	3.8
5	C2-C3-C4-C5 56°; C3-C4-C5-C6 -179°; C4-C5-C8-C9 58°	4.3

CC(=O)Cc1cc(-c2ccc(C#N)cc2)on1:

conformer	shape	energy above the lowest (kJ/mol)
1	C1-C2-C4-C5 -84°; C2-C4-C5-C6 -62°; C6-C7-C8-C9 -177°	0.0
2	C1-C2-C4-C5 -88°; C2-C4-C5-C6 -62°; C6-C7-C8-C9 1°	0.0
3	C1-C2-C4-C5 127°; C2-C4-C5-C6 54°; C6-C7-C8-C9 -176°	1.2

Cc1ccc(-c2cccc(C[SiH3])c2)cc1:

conformer	shape	energy above the lowest (kJ/mol)
1	C4-C5-C6-C7 39°; C9-C10-C11-Si12 -91°	0.0
2	C4-C5-C6-C7 -141°; C9-C10-C11-Si12 -86°	0.0
3	C4-C5-C6-C7 142°; C9-C10-C11-Si12 83°	0.1
4	C4-C5-C6-C7 -142°; C9-C10-C11-Si12 -81°	0.2

N#CCC#CCCCl:

conformer	shape	energy above the lowest (kJ/mol)
1	C5-C6-C7-Cl8 179°	0.0
2	C5-C6-C7-Cl8 -66°	1.9

CP(C)c1cc(O)on1:

conformer	shape	energy above the lowest (kJ/mol)
1	C1-P2-C4-C5 -130°; C5-C6-O7-H17 180°	0.0
2	C1-P2-C4-C5 -130°; C5-C6-O7-H17 0°	5.6